## Computed reaction thermochemistry (isolated molecules, 298.15 K, ±0.6 kcal/mol)

| reaction | heat of reaction (kcal/mol) | Gibbs energy of reaction (kcal/mol) |
| --- | --- | --- |
| OCCC1CCNN1 + C -> CC1CCNN1 + CCO | 7.8 | 5.5 |
| OCCC1CCNN1 -> C=CC1CCNN1 + O | 12.3 | 0.6 |
| OCCC1CCNN1 + ClCl -> OCCC1(Cl)CCNN1 + Cl | -31.8 | -31.2 |
| OCCC1CCNN1 + C -> CCC1CCNN1 + CO | 8.4 | 5.7 |
| OCCC1CCNN1 -> O=CCC1CCNN1 + [H][H] | 21.2 | 12.6 |
| OCCC1CCNN1 + ClCl -> OC(Cl)CC1CCNN1 + Cl | -34.6 | -33.2 |
| OCCC1CCOCC1 -> O=CCC1CCOCC1 + [H][H] | 15.1 | 6.6 |
| OCCC1CCOCC1 + ClCl -> OCCC1CCOCC1Cl + Cl | -31.8 | -30.8 |
| OCCC1CCOCC1 + C -> CC1CCOCC1 + CCO | 3.3 | 1.4 |
| OCCC1CCOCC1 + ClCl -> OCCC1CCOC(Cl)C1 + Cl | -35.2 | -34.5 |
| OCCC1CCOCC1 + C -> CCC1CCOCC1 + CO | 4.6 | 2.7 |
| OCCC1CCOCC1 -> C=CC1CCOCC1 + O | 7.2 | -3.9 |
| OCCC1CCS1 + C -> CCC1CCS1 + CO | 5.6 | 3.8 |
| OCCC1CCS1 -> C=CC1CCS1 + O | 8.7 | -2.2 |
| OCCC1CCS1 + ClCl -> OCCC1CC(Cl)S1 + Cl | -30.4 | -29.7 |
| OCCC1CCS1 + ClCl -> OCC(Cl)C1CCS1 + Cl | -32.4 | -31.4 |
| OCCC1CCS1 + OO -> O=S1CCC1CCO + O | -54.8 | -52.7 |
| OCCC1CCS1 + C -> CC1CCS1 + CCO | 3.2 | 1.3 |
| OCCC1CCS1 -> O=CCC1CCS1 + [H][H] | 17.2 | 8.7 |
| OCCC1CCSC1 + OO -> O=S1CCC(CCO)C1 + O | -51.4 | -50.0 |
| OCCC1CCSC1 + C -> CC1CCSC1 + CCO | 2.5 | 0.4 |
| OCCC1CCSC1 + C -> CCC1CCSC1 + CO | 5.6 | 3.7 |
| OCCC1CCSC1 -> O=CCC1CCSC1 + [H][H] | 16.5 | 7.9 |
| OCCC1CCSC1 -> C=CC1CCSC1 + O | 8.2 | -2.9 |
| OCCC1CCSC1 + ClCl -> OCCC1CSCC1Cl + Cl | -30.8 | -29.9 |
| OCCC1CCSC1 + ClCl -> OCCC1CCSC1Cl + Cl | -30.9 | -30.0 |
| OCCC1CCSCC1 + C -> CC1CCSCC1 + CCO | 2.0 | -0.1 |
| OCCC1CCSCC1 + ClCl -> OCC(Cl)C1CCSCC1 + Cl | -30.6 | -29.9 |
| OCCC1CCSCC1 + C -> CCC1CCSCC1 + CO | 5.7 | 3.7 |
| OCCC1CCSCC1 -> O=CCC1CCSCC1 + [H][H] | 16.1 | 7.4 |
| OCCC1CCSCC1 -> C=CC1CCSCC1 + O | 8.1 | -3.1 |
| OCCC1CCSCC1 + OO -> O=S1CCC(CCO)CC1 + O | -52.1 | -51.0 |
| OCCC1CCSCC1 + ClCl -> OCCC1CCSCC1Cl + Cl | -31.1 | -30.1 |
| OCCC1CCSN1 -> O=CCC1CCSN1 + [H][H] | 19.5 | 10.4 |
| OCCC1CCSN1 + ClCl -> OCCC1CC(Cl)SN1 + Cl | -27.6 | -27.0 |
| OCCC1CCSN1 + ClCl -> OC(Cl)CC1CCSN1 + Cl | -32.9 | -32.5 |
| OCCC1CCSN1 + C -> CC1CCSN1 + CCO | 4.9 | 2.2 |
| OCCC1CCSN1 + C -> CCC1CCSN1 + CO | 8.0 | 5.4 |
| OCCC1CCSN1 -> C=CC1CCSN1 + O | 11.9 | 0.3 |
| OCCC1CNCOC1 -> C=CC1CNCOC1 + O | 7.9 | -4.4 |
| OCCC1CNCOC1 + ClCl -> OCC(Cl)C1CNCOC1 + Cl | -29.7 | -30.1 |
| OCCC1CNCOC1 + ClCl -> OC(Cl)CC1CNCOC1 + Cl | -33.9 | -34.0 |
| OCCC1CNCOC1 + C -> CC1CNCOC1 + CCO | 1.9 | -1.3 |
| OCCC1CNCOC1 -> O=CCC1CNCOC1 + [H][H] | 16.1 | 6.3 |
| OCCC1CNCOC1 + C -> CCC1CNCOC1 + CO | 5.6 | 2.5 |
| OCCC1COC1 + ClCl -> OCCC1COC1Cl + Cl | -35.2 | -35.8 |
| OCCC1COC1 + ClCl -> OCCC1(Cl)COC1 + Cl | -32.1 | -31.4 |
| OCCC1COC1 + C -> CCC1COC1 + CO | 5.7 | 2.1 |
| OCCC1COC1 -> O=CCC1COC1 + [H][H] | 16.5 | 6.4 |
| OCCC1COC1 -> C=CC1COC1 + O | 8.4 | -4.2 |
| OCCC1COC1 + C -> CC1COC1 + CCO | 2.8 | -1.0 |
| OCCC1CSC2NCCC12 -> O=CCC1CSC2NCCC12 + [H][H] | 16.6 | 7.9 |
| OCCC1CSC2NCCC12 + ClCl -> OCC(Cl)C1CSC2NCCC21 + Cl | -32.0 | -30.5 |
| OCCC1CSC2NCCC12 + C -> CC1CSC2NCCC12 + CCO | 3.9 | 1.8 |
| OCCC1CSC2NCCC12 -> C=CC1CSC2NCCC12 + O | 8.4 | -2.8 |
| OCCC1CSC2NCCC12 + OO -> O=S1CC(CCO)C2CCNC21 + O | -52.8 | -51.2 |
| OCCC1CSC2NCCC12 + ClCl -> OCCC1CSC2NCCC12Cl + Cl | -30.9 | -29.6 |
| OCCC1CSC2NCCC12 + C -> CCC1CSC2NCCC12 + CO | 4.9 | 3.1 |
| OCCC1Cc2cccnc2C1 -> O=CCC1Cc2cccnc2C1 + [H][H] | 16.4 | 7.7 |
| OCCC1Cc2cccnc2C1 + O[N+](=O)[O-] -> O=[N+]([O-])c1ccnc2c1CC(CCO)C2 + O | -29.1 | -27.5 |
| OCCC1Cc2cccnc2C1 + ClCl -> OCCC1Cc2cccnc2C1Cl + Cl | -30.6 | -29.8 |
| OCCC1Cc2cccnc2C1 + C -> CCC1Cc2cccnc2C1 + CO | 5.6 | 3.6 |
| OCCC1Cc2cccnc2C1 + O[N+](=O)[O-] -> O=[N+]([O-])c1cnc2c(c1)CC(CCO)C2 + O | -29.5 | -28.0 |
| OCCC1Cc2cccnc2C1 + ClCl -> OCCC1Cc2ccc(Cl)nc2C1 + Cl | -31.0 | -30.4 |
| OCCC1Cc2cccnc2C1 -> C=CC1Cc2cccnc2C1 + O | 8.4 | -2.8 |
| OCCC1Cc2cccnc2C1 + ClCl -> OCCC1Cc2nccc(Cl)c2C1 + Cl | -30.2 | -29.6 |
| OCCC1Cc2ccncc2CO1 -> C=CC1Cc2ccncc2CO1 + O | 11.5 | -0.1 |
| OCCC1Cc2ccncc2CO1 + C -> CC1Cc2ccncc2CO1 + CCO | 4.0 | 1.4 |
| OCCC1Cc2ccncc2CO1 + ClCl -> OCCC1Cc2c(Cl)cncc2CO1 + Cl | -29.3 | -28.7 |
| OCCC1Cc2ccncc2CO1 -> O=CCC1Cc2ccncc2CO1 + [H][H] | 19.6 | 10.1 |
| OCCC1Cc2ccncc2CO1 + ClCl -> OCCC1Cc2ccncc2C(Cl)O1 + Cl | -33.2 | -32.7 |
| OCCC1Cc2ccncc2CO1 + C -> CCC1Cc2ccncc2CO1 + CO | 6.9 | 4.4 |
| OCCC1Cc2ccncc2CO1 + ClCl -> OCCC1Cc2cc(Cl)ncc2CO1 + Cl | -30.6 | -30.0 |
| OCCC1Cc2ccncc2CO1 + O[N+](=O)[O-] -> O=[N+]([O-])c1nccc2c1COC(CCO)C2 + O | -28.1 | -26.6 |